Enthalpies of homolysis, computed (isolated molecules, 298.15 K, some bonds left out, from a machine-learned potential, ±0.5 kcal/mol):

CCOC1CCCCS1

bond	radicals formed	enthalpy of homolysis (kcal/mol)
C-H	[CH2]COC1CCCCS1 + hydrogen atom, [H]	102.4
C-H	CCOC1C[CH]CCS1 + hydrogen atom, [H]	99.6
C-H	CCOC1[CH]CCCS1 + hydrogen atom, [H]	99.2
C-H	CCOC1CC[CH]CS1 + hydrogen atom, [H]	98.2
C-H	C[CH]OC1CCCCS1 + hydrogen atom, [H]	96.0
C-H	CCOC1CCC[CH]S1 + hydrogen atom, [H]	94.2
C-H	CCO[C]1CCCCS1 + hydrogen atom, [H]	93.4
C-C	methyl radical, [CH3] + [CH2]OC1CCCCS1	90.2
C-O	ethyl radical, [CH2]C + [O]C1CCCCS1	83.3
C-O	CC[O] + [CH]1CCCCS1	82.4

N#CC1(N)CC1[N+](=O)[O-]

bond	radicals formed	enthalpy of homolysis (kcal/mol)
C-C	[C]#N + N[C]1CC1[N+](=O)[O-]	115.5
C-H	N#CC1(N)C[C]1[N+](=O)[O-] + hydrogen atom, [H]	111.0
C-H	N#CC1(N)[CH]C1[N+](=O)[O-] + hydrogen atom, [H]	111.0
N-H	N#CC1([NH])CC1[N+](=O)[O-] + hydrogen atom, [H]	99.9
C-N	N#C[C]1CC1[N+](=O)[O-] + amino radical, [NH2]	90.7

CC(C)C1CCCC1S

bond	radicals formed	enthalpy of homolysis (kcal/mol)
C-H	[CH2]C(C)C1CCCC1S + hydrogen atom, [H]	101.6
C-H	CC(C)C1[CH]CCC1S + hydrogen atom, [H]	96.9
C-H	CC(C)C1CC[CH]C1S + hydrogen atom, [H]	96.8
C-H	C[C](C)C1CCCC1S + hydrogen atom, [H]	96.7
C-H	CC(C)C1C[CH]CC1S + hydrogen atom, [H]	96.6
C-H	CC(C)[C]1CCCC1S + hydrogen atom, [H]	93.8
C-H	CC(C)C1CCC[C]1S + hydrogen atom, [H]	91.2
C-C	methyl radical, [CH3] + C[CH]C1CCCC1S	88.0
S-H	CC(C)C1CCCC1[S] + hydrogen atom, [H]	86.8
C-C	isopropyl radical, C[CH]C + SC1[CH]CCC1	84.2
C-S	CC(C)C1[CH]CCC1 + sulfanyl radical, [SH]	72.3

O=C(CCO)OCS

bond	radicals formed	enthalpy of homolysis (kcal/mol)
O-H	[O]CCC(=O)OCS + hydrogen atom, [H]	107.6
C-O	O=[C]CCO + [O]CS	100.5
C-H	O=C(CCO)O[CH]S + hydrogen atom, [H]	97.6
C-C	O=[C]OCS + [CH2]CO	96.8
C-H	O=C([CH]CO)OCS + hydrogen atom, [H]	96.2
C-O	[CH2]CC(=O)OCS + hydroxyl radical, [OH]	96.2
C-H	O=C(C[CH]O)OCS + hydrogen atom, [H]	95.2
S-H	O=C(CCO)OC[S] + hydrogen atom, [H]	87.8
C-C	[CH2]C(=O)OCS + [CH2]O	85.1
C-O	[O]C(=O)CCO + [CH2]S	84.8
C-S	[CH2]OC(=O)CCO + sulfanyl radical, [SH]	74.6

FC(F)(F)C1=CC1

bond	radicals formed	enthalpy of homolysis (kcal/mol)
C-F	fluorine atom, [F] + F[C](F)C1=CC1	112.5
C-H	FC(F)(F)C1=[C]C1 + hydrogen atom, [H]	111.9
C-C	F[C](F)F + [C]1=CC1	105.2
C-H	FC(F)(F)C1=C[CH]1 + hydrogen atom, [H]	101.6